Computed enthalpies of isomers of C7H12N2O3 (gas phase, 298.15 K, ±0.5 kcal/mol)

isomer	enthalpy above the lowest of these (kcal/mol)
CC(=O)ON1CC[C@H](C(N)=O)C1	43.4
CC(=O)NN1CC[C@H](C(=O)O)C1	31.8
CC(=O)N1CCO[C@H](C(N)=O)C1	16.3
COC(=O)N1CC[C@H](C(N)=O)C1	9.0
CC(=O)N[C@H]1CCN(C(=O)O)C1	0.0